## Reaction energies, computed (isolated molecules, 298.15 K, machine-learned potential, ±4 kJ/mol)

reaction: type | reaction enthalpy (kJ/mol) | Gibbs energy of reaction (kJ/mol)
CC(=O)NC1CCC(OC(F)(F)F)CC1 + chlorine (ClCl) -> CC(=O)NC1CCC(OC(F)(F)F)CC1Cl + hydrogen chloride (Cl): chlorination of a saturated carbon | -125.4 | -122.3
CC(=O)NC1CCC(OC(F)(F)F)CC1 + water (O) -> acetic acid (CC(=O)O) + NC1CCC(OC(F)(F)F)CC1: hydrolysis of the C(=O)-N bond | 22.5 | 16.3
CC(=O)NC1CCC(OC(F)(F)F)CC1 + methane (C) -> ethane (CC) + O=CNC1CCC(OC(F)(F)F)CC1: exchange of groups with methane | 38.2 | 36.0
CC(=O)NC1CCC(OC(F)(F)F)CC1 + chlorine (ClCl) -> O=C(CCl)NC1CCC(OC(F)(F)F)CC1 + hydrogen chloride (Cl): chlorination of a saturated carbon | -113.1 | -108.0